**Computed effects of one substituent (isolated molecules, 298.15 K, machine-learned potential, ±0.02 eV)**

Bond dissociation enthalpy:

substituent	molecule	product	bond dissociation enthalpy (eV)
dimethylphosphino	CP(C)CC(Cl)CN	CP(C)C[C](Cl)CN + [H]	4.100
aminomethyl	NCCC(Cl)CN	NCC[C](Cl)CN + [H]	4.148
cyclobutyl	NCC(Cl)CC1CCC1	NC[C](Cl)CC1CCC1 + [H]	4.200
H	CC(Cl)CN	C[C](Cl)CN + [H]	4.210
fluoro	NCC(Cl)CF	NC[C](Cl)CF + [H]	4.217
methoxy	COCC(Cl)CN	COC[C](Cl)CN + [H]	4.218
methyl	CCC(Cl)CN	CC[C](Cl)CN + [H]	4.222

substituent	molecule	product	bond dissociation enthalpy (eV)
formyl	N#Cc1ccc(CCC(Br)C=O)cc1	[CH2]Cc1ccc(C#N)cc1 + O=C[CH]Br	3.600
carbamoyl	N#Cc1ccc(CCC(Br)C(N)=O)cc1	[CH2]Cc1ccc(C#N)cc1 + NC(=O)[CH]Br	3.717
dimethylphosphino	CP(C)C(Br)CCc1ccc(C#N)cc1	CP(C)[CH]Br + [CH2]Cc1ccc(C#N)cc1	3.777
amino	N#Cc1ccc(CCC(N)Br)cc1	[CH2]Cc1ccc(C#N)cc1 + N[CH]Br	3.882
dimethylamino	CN(C)C(Br)CCc1ccc(C#N)cc1	CN(C)[CH]Br + [CH2]Cc1ccc(C#N)cc1	3.910
cyclobutyl	N#Cc1ccc(CCC(Br)C2CCC2)cc1	[CH2]Cc1ccc(C#N)cc1 + Br[CH]C1CCC1	3.928
H	N#Cc1ccc(CCCBr)cc1	[CH2]Cc1ccc(C#N)cc1 + [CH2]Br	3.951
trifluoromethyl	N#Cc1ccc(CCC(Br)C(F)(F)F)cc1	[CH2]Cc1ccc(C#N)cc1 + FC(F)(F)[CH]Br	3.988

Deprotonation enthalpy:

substituent	molecule	product	deprotonation enthalpy (eV)
carboxy	O=CCC(=O)OCC(=O)O	O=C[CH-]C(=O)OCC(=O)O	14.012
methylsulfonyl	CS(=O)(=O)COC(=O)CC=O	CS(=O)(=O)COC(=O)[CH-]C=O	14.066
nitro	O=CCC(=O)OC[N+](=O)[O-]	O=C[CH-]C(=O)OC[N+](=O)[O-]	14.130
carbamoyl	NC(=O)COC(=O)CC=O	NC(=O)COC(=O)[CH-]C=O	14.258
4-nitrophenyl	O=CCC(=O)OCc1ccc([N+](=O)[O-])cc1	O=C[CH-]C(=O)OCc1ccc([N+](=O)[O-])cc1	14.268
trifluoromethyl	O=CCC(=O)OCC(F)(F)F	O=C[CH-]C(=O)OCC(F)(F)F	14.301
hydroxy	O=CCC(=O)OCO	O=C[CH-]C(=O)OCO	14.393
mercapto	O=CCC(=O)OCS	O=C[CH-]C(=O)OCS	14.568
methoxycarbonyl	COC(=O)COC(=O)CC=O	COC(=O)COC(=O)[CH-]C=O	14.569
benzyl	O=CCC(=O)OCCc1ccccc1	O=C[CH-]C(=O)OCCc1ccccc1	14.604
amino	NCOC(=O)CC=O	NCOC(=O)[CH-]C=O	14.646
ethyl	CCCOC(=O)CC=O	CCCOC(=O)[CH-]C=O	14.673